Reaction energies (calculated, gas phase, 298.15 K, ±0.8 kcal/mol)

reaction	type	ΔH (kcal/mol)
CC(C)c1cnc(C(F)(F)F)cn1 + nitric acid, O[N+](=O)[O-] → CC(C)c1ncc(C(F)(F)F)nc1[N+](=O)[O-] + water, O	nitration of the aromatic ring with nitric acid	-23.4
CC(C)c1cnc(C(F)(F)F)cn1 + chlorine, ClCl → CC(C)(Cl)c1cnc(C(F)(F)F)cn1 + hydrogen chloride, Cl	chlorination of a saturated carbon	-29.8
CC(C)c1cnc(C(F)(F)F)cn1 + nitric acid, O[N+](=O)[O-] → CC(C)c1cnc(C(F)(F)F)c([N+](=O)[O-])n1 + water, O	nitration of the aromatic ring with nitric acid	-20.5
CC(C)c1cnc(C(F)(F)F)cn1 + methane, C → propane, CCC + Cc1cnc(C(F)(F)F)cn1	exchange of groups with methane	4.5
CC(C)c1cnc(C(F)(F)F)cn1 + methane, C → ethane, CC + CCc1cnc(C(F)(F)F)cn1	exchange of groups with methane	4.3
CC(C)c1cnc(C(F)(F)F)cn1 + chlorine, ClCl → CC(C)c1cnc(C(F)(F)F)c(Cl)n1 + hydrogen chloride, Cl	chlorination of the aromatic ring	-26.9
CC(C)c1cnc(C(F)(F)F)cn1 + chlorine, ClCl → CC(C)c1ncc(C(F)(F)F)nc1Cl + hydrogen chloride, Cl	chlorination of the aromatic ring	-29.0
CC(C)c1cnc(C(F)(F)F)cn1 + chlorine, ClCl → CC(CCl)c1cnc(C(F)(F)F)cn1 + hydrogen chloride, Cl	chlorination of a saturated carbon	-28.6
CC(C)c1cnc(C(N)=O)cn1 + water, O → CC(C)c1cnc(C(=O)O)cn1 + ammonia, N	hydrolysis of the C(=O)-N bond	4.1
CC(C)c1cnc(C(N)=O)cn1 + chlorine, ClCl → CC(C)(Cl)c1cnc(C(N)=O)cn1 + hydrogen chloride, Cl	chlorination of a saturated carbon	-30.0
CC(C)c1cnc(C(N)=O)cn1 + chlorine, ClCl → CC(C)c1cnc(C(N)=O)c(Cl)n1 + hydrogen chloride, Cl	chlorination of the aromatic ring	-24.7
CC(C)c1cnc(C(N)=O)cn1 + chlorine, ClCl → CC(C)c1ncc(C(N)=O)nc1Cl + hydrogen chloride, Cl	chlorination of the aromatic ring	-29.4
CC(C)c1cnc(C(N)=O)cn1 + nitric acid, O[N+](=O)[O-] → CC(C)c1ncc(C(N)=O)nc1[N+](=O)[O-] + water, O	nitration of the aromatic ring with nitric acid	-24.6
CC(C)c1cnc(C(N)=O)cn1 + chlorine, ClCl → CC(CCl)c1cnc(C(N)=O)cn1 + hydrogen chloride, Cl	chlorination of a saturated carbon	-28.8
CC(C)c1cnc(C(N)=O)cn1 + nitric acid, O[N+](=O)[O-] → CC(C)c1cnc(C(N)=O)c([N+](=O)[O-])n1 + water, O	nitration of the aromatic ring with nitric acid	-21.4
CC(C)c1cnc(C2CC2)cn1 + nitric acid, O[N+](=O)[O-] → CC(C)c1ncc(C2CC2)nc1[N+](=O)[O-] + water, O	nitration of the aromatic ring with nitric acid	-26.4
CC(C)c1cnc(C2CC2)cn1 + methane, C → propane, CCC + Cc1cnc(C2CC2)cn1	exchange of groups with methane	4.3
CC(C)c1cnc(C2CC2)cn1 + chlorine, ClCl → CC(C)c1ncc(C2CC2)nc1Cl + hydrogen chloride, Cl	chlorination of the aromatic ring	-30.3
CC(C)c1cnc(C2CC2)cn1 + chlorine, ClCl → CC(C)c1cnc(C2CC2)c(Cl)n1 + hydrogen chloride, Cl	chlorination of the aromatic ring	-30.3
CC(C)c1cnc(C2CC2)cn1 + hydrogen, [H][H] → CCCc1cnc(C(C)C)cn1	opening of the three-membered ring with hydrogen	-34.3
CC(C)c1cnc(C2CC2)cn1 + chlorine, ClCl → CC(C)(Cl)c1cnc(C2CC2)cn1 + hydrogen chloride, Cl	chlorination of a saturated carbon	-30.9
CC(C)c1cnc(C2CC2)cn1 + hydrogen, [H][H] → CC(C)c1cnc(C(C)C)cn1	opening of the three-membered ring with hydrogen	-35.7
CC(C)c1cnc(C2CC2)cn1 + nitric acid, O[N+](=O)[O-] → CC(C)c1cnc(C2CC2)c([N+](=O)[O-])n1 + water, O	nitration of the aromatic ring with nitric acid	-26.0
CC(C)c1cnc(CO)cn1 + chlorine, ClCl → CC(CCl)c1cnc(CO)cn1 + hydrogen chloride, Cl	chlorination of a saturated carbon	-28.9
CC(C)c1cnc(CO)cn1 + chlorine, ClCl → CC(C)c1ncc(CO)nc1Cl + hydrogen chloride, Cl	chlorination of the aromatic ring	-29.3
CC(C)c1cnc(CO)cn1 + nitric acid, O[N+](=O)[O-] → CC(C)c1cnc(CO)c([N+](=O)[O-])n1 + water, O	nitration of the aromatic ring with nitric acid	-26.0
CC(C)c1cnc(CO)cn1 + chlorine, ClCl → CC(C)c1cnc(C(O)Cl)cn1 + hydrogen chloride, Cl	chlorination of a saturated carbon	-33.1
CC(C)c1cnc(CO)cn1 + chlorine, ClCl → CC(C)c1cnc(CO)c(Cl)n1 + hydrogen chloride, Cl	chlorination of the aromatic ring	-31.2
CC(C)c1cnc(CO)cn1 → CC(C)c1cnc(C=O)cn1 + hydrogen, [H][H]	loss of hydrogen from the alcohol	17.6
CC(C)c1cnc(Cl)cn1 + chlorine, ClCl → CC(C)c1ncc(Cl)nc1Cl + hydrogen chloride, Cl	chlorination of the aromatic ring	-29.0
CC(C)c1cnc(Cl)cn1 + chlorine, ClCl → CC(C)c1cnc(Cl)c(Cl)n1 + hydrogen chloride, Cl	chlorination of the aromatic ring	-28.5
CC(C)c1cnc(Cl)cn1 + chlorine, ClCl → CC(CCl)c1cnc(Cl)cn1 + hydrogen chloride, Cl	chlorination of a saturated carbon	-28.8
CC(C)c1cnc(Cl)cn1 + chlorine, ClCl → CC(C)(Cl)c1cnc(Cl)cn1 + hydrogen chloride, Cl	chlorination of a saturated carbon	-29.9
CC(C)c1cnc(Cl)cn1 + nitric acid, O[N+](=O)[O-] → CC(C)c1ncc(Cl)nc1[N+](=O)[O-] + water, O	nitration of the aromatic ring with nitric acid	-23.9
CC(C)c1cnc(Cl)cn1 + nitric acid, O[N+](=O)[O-] → CC(C)c1cnc(Cl)c([N+](=O)[O-])n1 + water, O	nitration of the aromatic ring with nitric acid	-22.2
CC(C)c1cnc(F)cn1 + nitric acid, O[N+](=O)[O-] → CC(C)c1ncc(F)nc1[N+](=O)[O-] + water, O	nitration of the aromatic ring with nitric acid	-23.7
CC(C)c1cnc(F)cn1 + methane, C → ethane, CC + CCc1cnc(F)cn1	exchange of groups with methane	4.3
CC(C)c1cnc(F)cn1 + chlorine, ClCl → CC(C)c1ncc(F)nc1Cl + hydrogen chloride, Cl	chlorination of the aromatic ring	-28.9
CC(C)c1cnc(F)cn1 + chlorine, ClCl → CC(C)c1cnc(F)c(Cl)n1 + hydrogen chloride, Cl	chlorination of the aromatic ring	-28.4
CC(C)c1cnc(F)cn1 + nitric acid, O[N+](=O)[O-] → CC(C)c1cnc(F)c([N+](=O)[O-])n1 + water, O	nitration of the aromatic ring with nitric acid	-21.8
CC(C)c1cnc(F)cn1 + chlorine, ClCl → CC(C)(Cl)c1cnc(F)cn1 + hydrogen chloride, Cl	chlorination of a saturated carbon	-29.9
CC(C)c1cnc(F)cn1 + chlorine, ClCl → CC(CCl)c1cnc(F)cn1 + hydrogen chloride, Cl	chlorination of a saturated carbon	-28.8